Bond lengths and angles, calculated (isolated molecules, atoms numbered as in the SMILES, hydrogens last)

O=S(=O)(NCc1ccccc1)[C@H]1C[C@H]2CCN[C@H]2SCN1

bond: length (Å)
O1=S2: 1.431
S2=O3: 1.429
S2-N4: 1.612
N4-C5: 1.457
C5-C6: 1.507
C6:C7: 1.391
C7:C8: 1.393
C8:C9: 1.389
C9:C10: 1.393
C10:C11: 1.388
S2-C12: 1.798
C12-C13: 1.537
C13-C14: 1.524
C14-C15: 1.544
C15-C16: 1.537
C16-N17: 1.466
N17-C18: 1.436
C18-S19: 1.847
S19-C20: 1.826
C20-N21: 1.442
C11:C6: 1.395
N21-C12: 1.451
C18-C14: 1.533
N4-H22: 1.007
C5-H23: 1.090
C5-H24: 1.089
C7-H25: 1.083
C8-H26: 1.081
C9-H27: 1.081
C10-H28: 1.081
C11-H29: 1.082
C12-H30: 1.094
C13-H31: 1.091
C13-H32: 1.091
C14-H33: 1.093
C15-H34: 1.088
C15-H35: 1.089
C16-H36: 1.088
C16-H37: 1.095
N17-H38: 1.011
C18-H39: 1.092
C20-H40: 1.088
C20-H41: 1.091
N21-H42: 1.014

angle: value (degrees)
O1-S2-O3: 121.8
O1-S2-N4: 107.6
O1-S2-C12: 105.9
O3-S2-N4: 106.3
O3-S2-C12: 106.8
N4-S2-C12: 107.8
S2-N4-C5: 124.5
N4-C5-C6: 110.9
C5-C6-C7: 120.3
C5-C6-C11: 120.4
C7-C6-C11: 119.2
C6-C7-C8: 120.5
C7-C8-C9: 119.9
C8-C9-C10: 119.8

O=S(=O)(NCc1ccccc1)[C@H]1C[C@@H]2CCN[C@@H]2SCN1

bond: length (Å)
O1=S2: 1.432
S2=O3: 1.429
S2-N4: 1.618
N4-C5: 1.460
C5-C6: 1.506
C6:C7: 1.395
C7:C8: 1.388
C8:C9: 1.393
C9:C10: 1.389
C10:C11: 1.392
S2-C12: 1.802
C12-C13: 1.539
C13-C14: 1.522
C14-C15: 1.530
C15-C16: 1.517
C16-N17: 1.461
N17-C18: 1.454
C18-S19: 1.826
S19-C20: 1.817
C20-N21: 1.452
C11:C6: 1.391
N21-C12: 1.452
C18-C14: 1.544
N4-H22: 1.009
C5-H23: 1.090
C5-H24: 1.089
C7-H25: 1.082
C8-H26: 1.081
C9-H27: 1.081
C10-H28: 1.081
C11-H29: 1.083
C12-H30: 1.092
C13-H31: 1.091
C13-H32: 1.092
C14-H33: 1.093
C15-H34: 1.092
C15-H35: 1.088
C16-H36: 1.089
C16-H37: 1.097
N17-H38: 1.008
C18-H39: 1.092
C20-H40: 1.088
C20-H41: 1.088
N21-H42: 1.011

angle: value (degrees)
O1-S2-O3: 121.2
O1-S2-N4: 106.8
O1-S2-C12: 108.4
O3-S2-N4: 106.6
O3-S2-C12: 105.8
N4-S2-C12: 107.3
S2-N4-C5: 123.4
N4-C5-C6: 110.4
C5-C6-C7: 120.6
C5-C6-C11: 120.1
C7-C6-C11: 119.2
C6-C7-C8: 120.3
C7-C8-C9: 120.2
C8-C9-C10: 119.8

O=S(=O)(Nc1[nH]ccc1/C=C/[C@H]1CCCNC1)C1CCCC1

bond: length (Å)
O1=S2: 1.431
S2=O3: 1.428
S2-N4: 1.649
N4-C5: 1.405
C5:N6: 1.363
N6:C7: 1.371
C7:C8: 1.369
C8:C9: 1.431
C9-C10: 1.453
C10=C11: 1.339
C11-C12: 1.498
C12-C13: 1.524
C13-C14: 1.526
C14-C15: 1.526
C15-N16: 1.459
N16-C17: 1.456
S2-C18: 1.778
C18-C19: 1.547
C19-C20: 1.527
C20-C21: 1.526
C21-C22: 1.533
C9:C5: 1.381
C17-C12: 1.539
C22-C18: 1.544
N4-H23: 1.008
N6-H24: 1.005
C7-H25: 1.075
C8-H26: 1.076
C10-H27: 1.085
C11-H28: 1.086
C12-H29: 1.098
C13-H30: 1.095
C13-H31: 1.092
C14-H32: 1.092
C14-H33: 1.094
C15-H34: 1.090
C15-H35: 1.094
N16-H36: 1.013
C17-H37: 1.091
C17-H38: 1.094
C18-H39: 1.089
C19-H40: 1.088
C19-H41: 1.090
C20-H42: 1.088
C20-H43: 1.091
C21-H44: 1.092
C21-H45: 1.088
C22-H46: 1.088
C22-H47: 1.092

angle: value (degrees)
O1-S2-O3: 121.0
O1-S2-N4: 106.2
O1-S2-C18: 107.4
O3-S2-N4: 105.6
O3-S2-C18: 109.5
N4-S2-C18: 106.1
S2-N4-C5: 119.8
N4-C5-N6: 120.2
N4-C5-C9: 130.4
N6-C5-C9: 109.3
C5-N6-C7: 108.9
N6-C7-C8: 108.2
C7-C8-C9: 107.9
C8-C9-C10: 129.2

O=S(=O)(Nc1c[nH]cc1F)c1ccccc1B(O)O

bond: length (Å)
O1=S2: 1.437
S2=O3: 1.423
S2-N4: 1.644
N4-C5: 1.412
C5:C6: 1.376
C6:N7: 1.364
N7:C8: 1.373
C8:C9: 1.367
C9-F10: 1.335
S2-C11: 1.773
C11:C12: 1.391
C12:C13: 1.390
C13:C14: 1.387
C14:C15: 1.391
C15:C16: 1.400
C16-B17: 1.585
B17-O18: 1.363
B17-O19: 1.357
C9:C5: 1.414
C16:C11: 1.409
N4-H20: 1.013
C6-H21: 1.074
N7-H22: 1.001
C8-H23: 1.073
C12-H24: 1.079
C13-H25: 1.081
C14-H26: 1.081
C15-H27: 1.080
O18-H28: 0.960
O19-H29: 0.970

angle: value (degrees)
O1-S2-O3: 119.9
O1-S2-N4: 105.0
O1-S2-C11: 109.4
O3-S2-N4: 107.6
O3-S2-C11: 107.9
N4-S2-C11: 106.2
S2-N4-C5: 117.5
N4-C5-C6: 127.3
N4-C5-C9: 126.2
C6-C5-C9: 106.5
C5-C6-N7: 107.4
C6-N7-C8: 111.0
N7-C8-C9: 105.9
C8-C9-F10: 126.8

O=S(=O)(Nc1cc(F)nc(B(O)O)c1)[C@H]1CCCCC[C@@H]1O

bond: length (Å)
O1=S2: 1.432
S2=O3: 1.426
S2-N4: 1.645
N4-C5: 1.394
C5:C6: 1.388
C6:C7: 1.390
C7-F8: 1.332
C7:N9: 1.304
N9:C10: 1.357
C10-B11: 1.574
B11-O12: 1.353
B11-O13: 1.358
C10:C14: 1.382
S2-C15: 1.787
C15-C16: 1.531
C16-C17: 1.531
C17-C18: 1.526
C18-C19: 1.523
C19-C20: 1.526
C20-C21: 1.523
C21-O22: 1.416
C14:C5: 1.402
C21-C15: 1.545
N4-H23: 1.008
C6-H24: 1.078
O12-H25: 0.965
O13-H26: 0.960
C14-H27: 1.082
C15-H28: 1.093
C16-H29: 1.092
C16-H30: 1.092
C17-H31: 1.091
C17-H32: 1.091
C18-H33: 1.091
C18-H34: 1.095
C19-H35: 1.091
C19-H36: 1.094
C20-H37: 1.093
C20-H38: 1.090
C21-H39: 1.097
O22-H40: 0.963

angle: value (degrees)
O1-S2-O3: 120.7
O1-S2-N4: 107.9
O1-S2-C15: 107.4
O3-S2-N4: 104.1
O3-S2-C15: 110.2
N4-S2-C15: 105.6
S2-N4-C5: 127.5
N4-C5-C6: 123.2
N4-C5-C14: 118.3
C6-C5-C14: 118.5
C5-C6-C7: 116.4
C6-C7-F8: 117.0
C6-C7-N9: 126.9
F8-C7-N9: 116.1